Electron affinities of radicals (computed, isolated molecules, 298.15 K, ±2 kJ/mol)

| radical | anion | electron affinity (kJ/mol) |
| --- | --- | --- |
| Cc1ccc(C2[N]C(=O)C2[Si](C)(C)C)cc1 | Cc1ccc(C2[N-]C(=O)C2[Si](C)(C)C)cc1 | 288.7 |
| Cc1ccc(C2NC(=O)[C]2[Si](C)(C)C)cc1 | Cc1ccc(C2NC(=O)[C-]2[Si](C)(C)C)cc1 | 211.1 |
| N#C[C]1C(=O)NC1c1ccc(N)cc1 | N#C[C-]1C(=O)NC1c1ccc(N)cc1 | 268.1 |
| N#CC1C(=O)[N]C1c1ccc(N)cc1 | N#CC1C(=O)[N-]C1c1ccc(N)cc1 | 348.0 |
| N#CC1C(=O)NC1c1ccc([NH])cc1 | N#CC1C(=O)NC1c1ccc([NH-])cc1 | 226.1 |